Effects of one substituent (computed, gas phase, 298.15 K, ±2 kJ/mol)

Bond dissociation enthalpy:

substituent: molecule | product | bond dissociation enthalpy (kJ/mol)
mercapto: C#Cc1cccc(S(=O)(=O)NCS)c1 | C#Cc1cccc([S](=O)=O)c1 + [NH]CS | 304.9
nitro: C#Cc1cccc(S(=O)(=O)NC[N+](=O)[O-])c1 | C#Cc1cccc([S](=O)=O)c1 + [NH]C[N+](=O)[O-] | 308.5
chloro: C#Cc1cccc(S(=O)(=O)NCCl)c1 | C#Cc1cccc([S](=O)=O)c1 + [NH]CCl | 310.7
bromo: C#Cc1cccc(S(=O)(=O)NCBr)c1 | C#Cc1cccc([S](=O)=O)c1 + [NH]CBr | 312.3
isopropyl: C#Cc1cccc(S(=O)(=O)NCC(C)C)c1 | C#Cc1cccc([S](=O)=O)c1 + CC(C)C[NH] | 313.2
cyclopropyl: C#Cc1cccc(S(=O)(=O)NCC2CC2)c1 | C#Cc1cccc([S](=O)=O)c1 + [NH]CC1CC1 | 315.3
aminomethyl: C#Cc1cccc(S(=O)(=O)NCCN)c1 | C#Cc1cccc([S](=O)=O)c1 + [NH]CCN | 318.6
acetoxy: C#Cc1cccc(S(=O)(=O)NCOC(C)=O)c1 | C#Cc1cccc([S](=O)=O)c1 + CC(=O)OC[NH] | 329.0

Hydrogenation of the C=O bond with [H][H]:

substituent: molecule | product | reaction enthalpy (kJ/mol)
acetoxy: CC(=O)OC1CC1=O | CC(=O)OC1CC1O | -140.2
methoxycarbonyl: COC(=O)C1CC1=O | COC(=O)C1CC1O | -135.6
propynyl: CC#CC1CC1=O | CC#CC1CC1O | -128.4
vinyl: C=CC1CC1=O | C=CC1CC1O | -124.9
2-thienyl: O=C1CC1c1cccs1 | OC1CC1c1cccs1 | -124.4
4-methoxyphenyl: COc1ccc(C2CC2=O)cc1 | COc1ccc(C2CC2O)cc1 | -121.1
cyclobutyl: O=C1CC1C1CCC1 | OC1CC1C1CCC1 | -120.5
cyclopropyl: O=C1CC1C1CC1 | OC1CC1C1CC1 | -118.6